Computed positions (Å), relaxed molecules. Atoms in no particular order

{"atoms": ["S", "S", "H", "H", "C", "C", "O", "H", "H", "C", "C", "H", "H", "C", "H", "H", "H", "H"],
 "positions": [[-0.527, 0.566, 1.527], [-0.368, 0.159, -1.504], [-1.034, 2.748, 2.234], [-1.141, -2.069, -1.094], [-0.482, 2.365, 1.379], [0.501, 0.087, 0.132], [-1.095, 1.45, -1.561], [0.545, 2.717, 1.434], [2.912, -0.956, -0.623], [1.062, -1.282, 0.334], [-1.611, -1.091, -1.179], [-0.951, 2.681, 0.453], [2.625, -2.659, 0.036], [2.262, -1.652, -0.109], [-2.151, -0.818, -0.274], [0.427, -1.996, 0.846], [-2.275, -1.07, -2.04], [1.3, 0.82, 0.008]]}

Bonds of each atom but hydrogen, with their lengths:
S1: C5 1.806, C6 1.798
S2: C6 1.854, O7 1.483, C11 1.793
C5: S1 1.806, H3 1.087, H8 1.087, H12 1.085
C6: S1 1.798, S2 1.854, C10 1.493, H18 1.091
O7: S2 1.483
C10: C6 1.493, C14 1.332, H16 1.084
C11: S2 1.793, H4 1.088, H15 1.089, H17 1.088
C14: H9 1.082, C10 1.332, H13 1.080

Double bonds: S2=O7, C10=C14

SMILES: C=C[C@H](SC)[S@@](C)=O

Atoms in the order of the SMILES: C14, C10, C6, S1, C5, S2, C11, O7


{"atoms": ["C", "H", "S", "H", "C", "H", "H", "H", "C", "C", "H", "O", "C", "H", "C", "Cl", "H", "H", "O"],
 "positions": [[-0.158, 0.456, 1.945], [-2.447, -0.436, 0.501], [-0.538, -1.868, 0.547], [1.424, -0.704, 1.083], [0.438, -0.311, 0.816], [-1.622, -0.534, -1.091], [1.35, 1.917, -2.328], [-1.019, 2.21, 2.707], [-0.594, 1.711, 1.849], [1.423, 0.073, -1.282], [-0.521, 2.258, 0.921], [0.511, 0.476, -0.338], [1.75, 0.919, -2.253], [1.795, -0.939, -1.21], [-1.958, -1.088, -0.219], [2.848, 0.459, -3.496], [-2.62, -1.899, -0.511], [-0.231, -0.086, 2.879], [0.168, -2.614, -0.524]]}

Bonds of each atom but hydrogen, with their lengths:
C1: C5 1.489, C9 1.332, H18 1.082
S3: C5 1.857, C15 1.792, O19 1.484
C5: C1 1.489, S3 1.857, H4 1.095, O12 1.399
C9: C1 1.332, H8 1.080, H11 1.080
C10: O12 1.373, C13 1.329, H14 1.081
O12: C5 1.399, C10 1.373
C13: H7 1.078, C10 1.329, Cl16 1.721
C15: H2 1.087, S3 1.792, H6 1.086, H17 1.087
Cl16: C13 1.721
O19: S3 1.484

Double bonds: C1=C9, S3=O19, C10=C13

SMILES: C=C[C@H](O/C=C/Cl)[S@@](C)=O

Atoms in the order of the SMILES: C9, C1, C5, O12, C10, C13, Cl16, S3, C15, O19


{"atoms": ["F", "H", "C", "C", "F", "H", "C", "H", "C", "H", "C", "C", "C", "H", "H", "H", "C", "C", "O", "C", "H", "H", "C", "H"],
 "positions": [[4.139, -2.452, 0.979], [1.607, -2.651, 0.212], [1.502, -1.576, 0.207], [2.857, 0.538, 0.098], [3.881, -2.411, -1.183], [-4.063, -0.091, -1.726], [-1.338, 0.592, 0.143], [-3.439, 3.047, 1.119], [-1.795, 1.712, 0.827], [4.87, -1.004, -0.177], [-2.143, -0.06, -0.783], [3.972, -1.612, -0.082], [0.249, -1.121, 0.322], [-1.765, -0.907, -1.338], [-1.141, 2.196, 1.537], [-0.596, -1.79, 0.408], [2.728, -0.797, 0.082], [-3.08, 2.177, 0.588], [-0.041, 0.207, 0.399], [-3.906, 1.527, -0.325], [2.009, 1.191, 0.218], [-4.908, 1.889, -0.505], [-3.433, 0.412, -1.006], [3.835, 0.986, -0.012]]}

Bonds of each atom but hydrogen, with their lengths:
F1: C12 1.364
C3: H2 1.080, C13 1.338, C17 1.458
C4: C17 1.341, H21 1.077, H24 1.081
F5: C12 1.363
C7: C9 1.390, C11 1.389, O19 1.377
C9: C7 1.390, H15 1.080, C18 1.387
C11: C7 1.389, H14 1.081, C23 1.392
C12: F1 1.364, F5 1.363, H10 1.089, C17 1.496
C13: C3 1.338, H16 1.081, O19 1.361
C17: C3 1.458, C4 1.341, C12 1.496
C18: H8 1.081, C9 1.387, C20 1.392
O19: C7 1.377, C13 1.361
C20: C18 1.392, H22 1.080, C23 1.390
C23: H6 1.081, C11 1.392, C20 1.390

Double bonds: C3=C13, C4=C17
Aromatic bonds: C7:C9, C7:C11, C9:C18, C11:C23, C18:C20, C20:C23

SMILES: C=C(/C=C\Oc1ccccc1)C(F)F

Atoms in the order of the SMILES: C4, C17, C3, C13, O19, C7, C11, C23, C20, C18, C9, C12, F5, F1


{"atoms": ["H", "H", "C", "C", "C", "C", "C", "O", "H", "H", "C", "H", "C", "C", "H", "O", "H", "C", "H", "H", "H", "H", "H", "C", "C", "H", "C", "H", "H", "C", "H"],
 "positions": [[-1.123, -0.831, 0.903], [0.54, 4.539, -2.118], [-0.615, 3.079, -0.975], [-0.661, -1.453, 1.654], [-0.371, 3.952, -2.224], [0.347, -2.352, 1.325], [-1.057, -1.337, 2.986], [1.92, -0.255, -0.894], [0.676, 2.649, -3.769], [-0.923, -1.973, -0.94], [0.16, -1.892, -1.021], [1.254, 2.061, -1.421], [0.962, -3.117, 2.315], [-0.456, -2.097, 3.978], [2.257, -1.037, -0.444], [0.814, -2.564, 0.052], [0.489, -2.434, -1.907], [0.197, 1.951, -1.662], [-1.176, 4.6, -2.561], [1.036, -3.587, 4.397], [-1.667, 2.796, -0.897], [-1.838, -0.636, 3.24], [-0.268, 3.437, -0.008], [0.589, -0.458, -1.117], [0.559, -2.988, 3.634], [-0.769, -1.997, 5.007], [-0.105, 2.652, -3.011], [1.741, -3.81, 2.029], [-1.265, 0.294, -1.639], [-0.223, 0.541, -1.468], [-1.027, 2.263, -3.445]]}

Bonds of each atom but hydrogen, with their lengths:
C3: C5 1.543, C18 1.550, H21 1.092, H23 1.088
C4: H1 1.079, C6 1.390, C7 1.394
C5: H2 1.089, C3 1.543, H19 1.087, C27 1.543
C6: C4 1.390, C13 1.394, O16 1.372
C7: C4 1.394, C14 1.387, H22 1.080
O8: H15 0.963, C24 1.365
C11: H10 1.089, O16 1.425, H17 1.089, C24 1.500
C13: C6 1.394, C25 1.385, H28 1.081
C14: C7 1.387, C25 1.394, H26 1.080
O16: C6 1.372, C11 1.425
C18: C3 1.550, H12 1.090, C27 1.550, C30 1.484
C24: O8 1.365, C11 1.500, C30 1.334
C25: C13 1.385, C14 1.394, H20 1.081
C27: C5 1.543, H9 1.088, C18 1.550, H31 1.091
C30: C18 1.484, C24 1.334, H29 1.084

Double bond: C24=C30
Aromatic bonds: C4:C6, C4:C7, C6:C13, C7:C14, C13:C25, C14:C25

SMILES: O/C(=C\C1CCC1)COc1ccccc1

Atoms in the order of the SMILES: O8, C24, C30, C18, C27, C5, C3, C11, O16, C6, C13, C25, C14, C7, C4


{"atoms": ["C", "H", "C", "H", "C", "H", "O", "O", "H", "H", "O", "H", "C", "C", "H", "C", "C", "H", "C"],
 "positions": [[-0.074, -1.862, 0.908], [0.753, 1.036, -2.05], [0.124, -0.743, -0.023], [2.374, 0.548, -3.828], [-0.663, 0.49, 0.253], [-2.467, 2.136, 1.522], [-1.166, 1.183, -0.606], [0.319, 0.937, 2.335], [0.585, -2.733, 0.755], [2.645, -1.137, -3.12], [-0.923, -1.858, 1.773], [-2.71, 0.58, 2.308], [-2.033, 1.432, 2.229], [0.964, -0.895, -1.07], [-1.9, 1.89, 3.204], [-0.721, 0.939, 1.716], [1.263, 0.085, -2.091], [1.489, -1.844, -1.147], [2.142, -0.181, -3.066]]}

Bonds of each atom but hydrogen, with their lengths:
C1: C3 1.469, H9 1.103, O11 1.212
C3: C1 1.469, C5 1.489, C14 1.351
C5: C3 1.489, O7 1.213, C16 1.531
O7: C5 1.213
O8: C16 1.210
O11: C1 1.212
C13: H6 1.088, H12 1.091, H15 1.085, C16 1.493
C14: C3 1.351, C17 1.446, H18 1.087
C16: C5 1.531, O8 1.210, C13 1.493
C17: H2 1.080, C14 1.446, C19 1.339
C19: H4 1.080, H10 1.082, C17 1.339

Double bonds: C1=O11, C3=C14, C5=O7, O8=C16, C17=C19

SMILES: C=C/C=C(/C=O)C(=O)C(C)=O

Atoms in the order of the SMILES: C19, C17, C14, C3, C1, O11, C5, O7, C16, C13, O8


{"atoms": ["H", "H", "H", "H", "H", "H", "H", "C", "H", "H", "C", "H", "C", "H", "C", "C", "H", "H", "H", "H", "C", "H", "C", "C", "C", "C"],
 "positions": [[-1.801, 0.231, 2.186], [-3.043, 2.542, 0.6], [-0.094, 2.122, 1.312], [-2.346, 2.671, 2.226], [-1.364, -1.817, -0.971], [1.964, -2.04, 0.488], [1.448, -0.21, -2.435], [-2.274, 2.159, 1.271], [-1.316, -2.054, 0.766], [3.744, -1.901, -1.327], [2.847, -1.294, -1.29], [-1.759, 0.706, -0.822], [-0.709, -1.775, -0.097], [0.071, -2.521, -0.23], [-2.264, 0.616, 1.276], [2.27, -1.073, 0.083], [2.814, -1.033, -3.376], [3.074, -0.727, 0.738], [-0.681, 2.857, -0.194], [1.419, 0.953, 0.216], [-1.219, 0.677, 0.13], [-3.2, 0.091, 1.096], [1.137, -0.091, 0.137], [2.342, -0.819, -2.428], [-0.166, -0.385, 0.065], [-0.895, 2.118, 0.575]]}

Bonds of each atom but hydrogen, with their lengths:
C8: H2 1.090, H4 1.086, C15 1.543, C26 1.545
C11: H10 1.084, C16 1.506, C24 1.333
C13: H5 1.093, H9 1.091, H14 1.087, C25 1.501
C15: H1 1.091, C8 1.543, C21 1.552, H22 1.088
C16: H6 1.092, C11 1.506, H18 1.093, C23 1.500
C21: H12 1.095, C15 1.552, C25 1.497, C26 1.543
C23: C16 1.500, H20 1.084, C25 1.338
C24: H7 1.082, C11 1.333, H17 1.080
C25: C13 1.501, C21 1.497, C23 1.338
C26: H3 1.088, C8 1.545, H19 1.088, C21 1.543

Double bonds: C11=C24, C23=C25

SMILES: C=CC/C=C(\C)C1CCC1

Atoms in the order of the SMILES: C24, C11, C16, C23, C25, C13, C21, C26, C8, C15